Bonds broken and formed (computed, isolated molecules, 298.15 K, bond dissociation enthalpies in kcal/mol, machine-learned potential, ±0.6 kcal/mol)

Clc1cc2ccc(C3CC3)cc2o1 + ClCl (chlorine) → ClC1CC1 (chlorocyclopropane) + Clc1ccc2cc(Cl)oc2c1: ΔH -17.6 kcal/mol
  broken: C-C in Clc1cc2ccc(C3CC3)cc2o1 112.9, Cl-Cl in ClCl (chlorine) 57.8
  formed: C-Cl in ClC1CC1 (chlorocyclopropane) 91.7, C-Cl in Clc1ccc2cc(Cl)oc2c1 96.6